# Calculated bond strengths (gas phase, 298.15 K, from a machine-learned potential, ±0.5 kcal/mol)

## CC(=O)OC1CCCC(Br)C1

bond	radicals formed	bond dissociation enthalpy (kcal/mol)
C-C	[CH3] + O=[C]OC1CCCC(Br)C1	94.0
C-O	C[C]=O + [O]C1CCCC(Br)C1	101.0
C-O	CC([O])=O + BrC1C[CH]CCC1	90.2
C-Br	CC(=O)OC1C[CH]CCC1 + [Br]	71.6
C-H	[CH2]C(=O)OC1CCCC(Br)C1 + [H]	98.5
C-H	CC(=O)O[C]1CCCC(Br)C1 + [H]	99.6
C-H	CC(=O)OC1[CH]CCC(Br)C1 + [H]	100.8
C-H	CC(=O)OC1C[CH]CC(Br)C1 + [H]	99.3
C-H	CC(=O)OC1CC[CH]C(Br)C1 + [H]	97.0
C-H	CC(=O)OC1CCC[C](Br)C1 + [H]	97.6
C-H	CC(=O)OC1[CH]C(Br)CCC1 + [H]	97.7

## CC(=O)OCC(=C=O)C1CC1

bond	radicals formed	bond dissociation enthalpy (kcal/mol)
C-C	[CH3] + O=[C]OCC(=C=O)C1CC1	93.8
C-O	C[C]=O + [O]CC(=C=O)C1CC1	100.9
C-O	CC([O])=O + [CH2]C(=C=O)C1CC1	78.5
C-C	[CH2]OC(C)=O + O=C=[C]C1CC1	86.2
C-C	CC(=O)OC[C]=C=O + [CH]1CC1	101.3
C-H	[CH2]C(=O)OCC(=C=O)C1CC1 + [H]	99.2
C-H	CC(=O)O[CH]C(=C=O)C1CC1 + [H]	92.2
C-H	CC(=O)OCC(=C=O)[C]1CC1 + [H]	98.7
C-H	CC(=O)OCC(=C=O)C1[CH]C1 + [H]	109.0